Isomers, computed (isolated molecules, 298.15 K)

C10H15ClN2 (±0.6 kcal/mol)

isomer	ΔH relative to the lowest isomer listed (kcal/mol)
CN(C)[C@@H](N)Cc1ccc(Cl)cc1	15.8
NCCC[C@@H](Cl)c1ccc(N)cc1	2.8
NC[C@@H](CCl)Cc1ccc(N)cc1	2.0
NC[C@@H](Cl)CCc1ccc(N)cc1	0.0

C8H14N2O2 (±0.2 kcal/mol)

isomer	ΔH relative to the lowest isomer listed (kcal/mol)
CN(C)C/C=C\C(=O)CC(N)=O	0.0
CN(C)C/C=C/C(=O)CC(N)=O	0.0